Computed geometry (gas phase, Å, at the energy minimum)

37
C18H14N2O3
H 0.3494 -1.2895 1.0912
C -0.0612 -1.5626 3.1656
C 0.0391 1.7610 -4.1155
C -1.2530 2.7519 -1.8506
H 0.5305 1.4000 -5.0049
H 0.6543 0.1425 -2.8627
H -0.0616 -4.5879 1.1436
C -0.7980 0.3551 1.9099
H -0.5943 -1.6373 5.2366
O -1.3886 4.7303 -5.4271
C -0.5364 1.5492 -1.7631
C 2.0121 -4.2102 0.3465
H 3.0466 -2.1760 2.5727
C -0.6756 2.9462 -4.1578
H -1.8759 4.3780 -3.1189
N 2.5405 -2.8038 1.9769
C 1.2642 -3.2291 2.2104
C -1.3253 0.1470 4.2631
H -1.7920 0.5437 5.1532
C 3.0093 -3.4045 0.8340
C -0.1221 -0.8717 1.9688
C -0.4243 0.7717 -0.5293
O -0.1648 3.2219 -6.3864
C -1.3265 3.4535 -3.0406
H -1.9119 1.8058 3.0302
C -1.3936 0.8572 3.0679
N -0.7488 3.6882 -5.4186
C -0.9039 1.1298 0.6731
H 2.0754 -4.8205 -0.5367
H -1.7644 3.1449 -0.9843
C -0.6608 -1.0669 4.3220
H 4.0059 -3.2189 0.4783
H 0.1014 -0.1706 -0.6325
C 0.1002 1.0701 -2.9143
H -1.4259 2.0742 0.7758
O 0.5872 -2.7737 3.3008
C 0.8927 -4.0990 1.2229

Structure: O=[N+]([O-])c1ccc(/C=C/c2cccc(Oc3ccc[nH]3)c2)cc1

27
C11H13NO2
C 1.6723 2.2877 -2.2846
H -1.2372 -1.1618 -1.1665
C 0.0105 2.0850 -0.3026
H 0.6124 2.2507 0.5948
H 1.2783 0.4766 -1.1002
C 0.8488 1.4329 -1.3684
H 0.2296 -1.4919 3.5442
C -0.0914 -1.3979 2.5189
C -0.4610 -0.1768 1.9750
C -0.5542 -2.4630 0.3886
H -1.8314 1.8253 0.7854
H 1.6177 3.3578 -2.1466
H -1.8430 1.1248 -0.8286
C -0.9178 -1.2295 -0.1352
H 0.5825 0.7560 -3.4772
C -1.2326 1.2659 0.0647
H -0.4295 0.7105 2.5938
C -0.1457 -2.5235 1.7108
N 0.2372 -3.8214 2.2766
O 0.6035 -3.8462 3.4428
O 0.1676 -4.8008 1.5483
H -0.4246 2.2002 -3.0130
H -0.3087 3.0686 -0.6560
C -0.8788 -0.0740 0.6458
C 0.4436 1.5903 -2.8070
H -0.5836 -3.3643 -0.2029
H 2.6355 1.9189 -2.6008

Structure: O=[N+]([O-])c1ccc(CCC2CC2)cc1

33
C12H9F3N6O3
N -3.9603 -1.1019 1.5294
H 0.9095 2.2162 1.0369
H 1.4886 -1.7494 1.8885
N -0.5182 -2.4400 1.8129
H 1.0545 -0.2890 -1.5626
C 1.6213 2.3627 -3.5472
O 0.5866 0.1955 0.7159
C -3.0277 -2.0695 1.5723
C 1.5424 1.0268 -3.1969
H -0.6985 1.8042 0.4306
H 0.3065 0.6112 2.7240
H 1.7898 0.2626 -3.9169
H 0.5937 -1.6428 3.4306
C -0.5162 -3.7726 2.2536
O 2.2918 1.8269 -5.6790
H -3.3898 -3.0804 1.4697
H 1.3695 4.3979 -2.9126
F -0.8792 -3.9057 3.5410
N -2.3870 0.5656 1.8189
C -1.4519 -0.3592 1.8656
O 2.1258 3.9251 -5.1560
C 1.3046 3.3572 -2.6326
N 0.9175 3.0691 -1.3928
F -1.3635 -4.5016 1.5357
C 0.0380 -0.1366 1.9755
F 0.7039 -4.2803 2.1399
C 0.8361 1.7810 -1.0428
N -3.6570 0.1693 1.6469
N 2.0455 2.7338 -4.8978
C -1.7058 -1.7208 1.7464
C 0.5286 -1.5361 2.3461
C 0.3633 1.5510 0.3620
C 1.1375 0.7297 -1.9053

Structure: O=[N+]([O-])c1ccc(CO[C@@H]2CN(C(F)(F)F)c3cnnnc32)nc1